# Bond lengths and angles, computed (isolated molecules, atoms numbered as in the SMILES, hydrogens last)

## CCOc1cccc(F)c1

| bond | length (Å) |
| --- | --- |
| C1-C2 | 1.508 |
| C2-O3 | 1.422 |
| O3-C4 | 1.356 |
| C4:C5 | 1.398 |
| C5:C6 | 1.384 |
| C6:C7 | 1.395 |
| C7:C8 | 1.378 |
| C8-F9 | 1.345 |
| C8:C10 | 1.387 |
| C10:C4 | 1.392 |

| angle | value (degrees) |
| --- | --- |
| C1-C2-O3 | 107.2 |
| C2-O3-C4 | 117.5 |
| O3-C4-C5 | 116.0 |
| O3-C4-C10 | 123.9 |
| C5-C4-C10 | 120.2 |
| C4-C5-C6 | 119.8 |
| C5-C6-C7 | 121.2 |
| C6-C7-C8 | 117.4 |
| C7-C8-F9 | 119.0 |
| C7-C8-C10 | 123.5 |
| F9-C8-C10 | 117.5 |
| C8-C10-C4 | 117.9 |

## CCOc1cccc(N)c1

| bond | length (Å) |
| --- | --- |
| C1-C2 | 1.508 |
| C2-O3 | 1.420 |
| O3-C4 | 1.360 |
| C4:C5 | 1.392 |
| C5:C6 | 1.395 |
| C6:C7 | 1.383 |
| C7:C8 | 1.400 |
| C8-N9 | 1.397 |
| C8:C10 | 1.389 |
| C10:C4 | 1.394 |

| angle | value (degrees) |
| --- | --- |
| C1-C2-O3 | 107.1 |
| C2-O3-C4 | 117.4 |
| O3-C4-C5 | 124.3 |
| O3-C4-C10 | 115.1 |
| C5-C4-C10 | 120.6 |
| C4-C5-C6 | 118.3 |
| C5-C6-C7 | 121.7 |
| C6-C7-C8 | 119.6 |
| C7-C8-N9 | 120.3 |
| C7-C8-C10 | 119.4 |
| N9-C8-C10 | 120.3 |
| C8-C10-C4 | 120.5 |

## CCOc1cccc(O)c1

| bond | length (Å) |
| --- | --- |
| C1-C2 | 1.508 |
| C2-O3 | 1.421 |
| O3-C4 | 1.358 |
| C4:C5 | 1.398 |
| C5:C6 | 1.382 |
| C6:C7 | 1.395 |
| C7:C8 | 1.386 |
| C8-O9 | 1.365 |
| C8:C10 | 1.394 |
| C10:C4 | 1.390 |

| angle | value (degrees) |
| --- | --- |
| C1-C2-O3 | 107.3 |
| C2-O3-C4 | 117.5 |
| O3-C4-C5 | 115.7 |
| O3-C4-C10 | 123.8 |
| C5-C4-C10 | 120.5 |
| C4-C5-C6 | 119.3 |
| C5-C6-C7 | 121.1 |
| C6-C7-C8 | 118.7 |
| C7-C8-O9 | 122.5 |
| C7-C8-C10 | 121.3 |
| O9-C8-C10 | 116.2 |
| C8-C10-C4 | 119.0 |

## CCOc1cccc([N+](=O)[O-])c1

| bond | length (Å) |
| --- | --- |
| C1-C2 | 1.507 |
| C2-O3 | 1.425 |
| O3-C4 | 1.353 |
| C4:C5 | 1.399 |
| C5:C6 | 1.384 |
| C6:C7 | 1.394 |
| C7:C8 | 1.381 |
| C8-N9 | 1.471 |
| N9=O10 | 1.222 |
| N9-O11 | 1.223 |
| C8:C12 | 1.390 |
| C12:C4 | 1.390 |

| angle | value (degrees) |
| --- | --- |
| C1-C2-O3 | 107.3 |
| C2-O3-C4 | 117.4 |
| O3-C4-C5 | 115.9 |
| O3-C4-C12 | 124.1 |
| C5-C4-C12 | 120.0 |
| C4-C5-C6 | 120.3 |
| C5-C6-C7 | 120.8 |
| C6-C7-C8 | 117.5 |
| C7-C8-N9 | 118.7 |
| C7-C8-C12 | 123.5 |
| N9-C8-C12 | 117.7 |
| C8-N9-O10 | 117.6 |
| C8-N9-O11 | 117.7 |
| O10-N9-O11 | 124.7 |

## CCc1cccc(OCC#N)c1

| bond | length (Å) |
| --- | --- |
| C1-C2 | 1.528 |
| C2-C3 | 1.504 |
| C3:C4 | 1.389 |
| C4:C5 | 1.394 |
| C5:C6 | 1.384 |
| C6:C7 | 1.393 |
| C7-O8 | 1.375 |
| O8-C9 | 1.402 |
| C9-C10 | 1.475 |
| C10#N11 | 1.156 |
| C7:C12 | 1.388 |
| C12:C3 | 1.399 |

| angle | value (degrees) |
| --- | --- |
| C1-C2-C3 | 111.8 |
| C2-C3-C4 | 121.2 |
| C2-C3-C12 | 119.5 |
| C4-C3-C12 | 119.3 |
| C3-C4-C5 | 120.3 |
| C4-C5-C6 | 120.6 |
| C5-C6-C7 | 119.2 |
| C6-C7-O8 | 115.0 |
| C6-C7-C12 | 120.7 |
| O8-C7-C12 | 124.3 |
| C7-O8-C9 | 117.5 |
| O8-C9-C10 | 112.8 |
| C9-C10-N11 | 179.4 |
| C7-C12-C3 | 120.0 |

## CCc1cccc(OCC(C)=O)c1

| bond | length (Å) |
| --- | --- |
| C1-C2 | 1.528 |
| C2-C3 | 1.505 |
| C3:C4 | 1.388 |
| C4:C5 | 1.395 |
| C5:C6 | 1.383 |
| C6:C7 | 1.396 |
| C7-O8 | 1.368 |
| O8-C9 | 1.411 |
| C9-C10 | 1.525 |
| C10-C11 | 1.501 |
| C10=O12 | 1.210 |
| C7:C13 | 1.390 |
| C13:C3 | 1.400 |

| angle | value (degrees) |
| --- | --- |
| C1-C2-C3 | 112.2 |
| C2-C3-C4 | 121.3 |
| C2-C3-C13 | 119.4 |
| C4-C3-C13 | 119.3 |
| C3-C4-C5 | 120.2 |
| C4-C5-C6 | 120.6 |
| C5-C6-C7 | 119.3 |
| C6-C7-O8 | 115.4 |
| C6-C7-C13 | 120.4 |
| O8-C7-C13 | 124.1 |
| C7-O8-C9 | 116.8 |
| O8-C9-C10 | 113.9 |
| C9-C10-C11 | 117.3 |
| C9-C10-O12 | 119.4 |